Calculated bond dissociation enthalpies (gas phase, 298.15 K, from a machine-learned potential, ±1.8 kJ/mol)

CS(=O)N1CC1c1cccs1:

bond,radicals formed,bond dissociation enthalpy (kJ/mol)
N-S,C[S]=O + c1csc(C2C[N]2)c1,227
C-S,[CH3] + O=[S]N1CC1c1cccs1,238
C-H,CS(=O)N1C[C]1c1cccs1 + [H],405
C-H,[CH2]S(=O)N1CC1c1cccs1 + [H],435
C-H,CS(=O)N1[CH]C1c1cccs1 + [H],444
C-C,CS(=O)N1[CH]C1 + [c]1cccs1,484
C-H,CS(=O)N1CC1c1c[c]cs1 + [H],484
C-H,CS(=O)N1CC1c1[c]ccs1 + [H],488
C-H,CS(=O)N1CC1c1cc[c]s1 + [H],494

CSC1CN1C1CC1:

bond,radicals formed,bond dissociation enthalpy (kJ/mol)
C-S,[CH3] + [S]C1CN1C1CC1,298
C-S,C[S] + [CH]1CN1C1CC1,331
C-N,CSC1C[N]1 + [CH]1CC1,371
C-H,[CH2]SC1CN1C1CC1 + [H],396
C-H,CS[C]1CN1C1CC1 + [H],411
C-H,CSC1CN1[C]1CC1 + [H],428
C-H,CSC1[CH]N1C1CC1 + [H],434
C-H,CSC1CN1C1[CH]C1 + [H],456

CSC1CN1[SiH3]:

bond,radicals formed,bond dissociation enthalpy (kJ/mol)
C-S,[CH3] + [SiH3]N1CC1[S],299
C-S,C[S] + [SiH3]N1[CH]C1,324
Si-H,CSC1CN1[SiH2] + [H],380
N-Si,CSC1C[N]1 + [SiH3],381
C-H,[CH2]SC1CN1[SiH3] + [H],396
C-H,CS[C]1CN1[SiH3] + [H],409
C-H,CSC1[CH]N1[SiH3] + [H],427

CSN1CC1:

bond,radicals formed,bond dissociation enthalpy (kJ/mol)
N-S,C[S] + C1C[N]1,242
C-S,[CH3] + [S]N1CC1,274
C-H,[CH2]SN1CC1 + [H],391
C-H,CSN1[CH]C1 + [H],431

CSN1CC1C(C)=O:

bond,radicals formed,bond dissociation enthalpy (kJ/mol)
N-S,C[S] + CC(=O)C1C[N]1,245
C-S,[CH3] + CC(=O)C1CN1[S],281
C-C,CSN1CC1[C]=O + [CH3],362
C-C,CSN1[CH]C1 + C[C]=O,369
C-H,[CH2]SN1CC1C(C)=O + [H],395
C-H,[CH2]C(=O)C1CN1SC + [H],401
C-H,CSN1C[C]1C(C)=O + [H],409
C-H,CSN1[CH]C1C(C)=O + [H],429

CSN1CC1S:

bond,radicals formed,bond dissociation enthalpy (kJ/mol)
N-S,C[S] + SC1C[N]1,242
C-S,[CH3] + [S]N1CC1S,271
C-S,CSN1[CH]C1 + [SH],326
S-H,CSN1CC1[S] + [H],346
C-H,[CH2]SN1CC1S + [H],392
C-H,CSN1C[C]1S + [H],406
C-H,CSN1[CH]C1S + [H],428